Computed reaction energies (isolated molecules, 298.15 K, ±4 kJ/mol)

reaction: type; ΔH (kJ/mol); Gibbs energy of reaction (kJ/mol); log10 K
- CC(=O)Nc1cccc(NC(=O)CN(C)C)c1 + C ⇌ CC + CN(C)CC(=O)Nc1cccc(NC=O)c1: exchange of groups with methane; 37; 36; -6.3
- CC(=O)Nc1cccc(NC(=O)CO)c1 + O[N+](=O)[O-] ⇌ CC(=O)Nc1ccc([N+](=O)[O-])c(NC(=O)CO)c1 + O: nitration of the aromatic ring with nitric acid; -130; -122; 21.4
- CC(=O)Nc1cccc(NC(=O)CS(C)(=O)=O)c1 + ClCl ⇌ CC(=O)Nc1cc(Cl)cc(NC(=O)CS(C)(=O)=O)c1 + Cl: chlorination of the aromatic ring; -120; -118; 20.7
- CC(=O)Nc1cccc(NC(=O)CS)c1 + ClCl ⇌ CC(=O)Nc1ccc(Cl)c(NC(=O)CS)c1 + Cl: chlorination of the aromatic ring; -124; -122; 21.3
- CC(=O)OCC(=O)Nc1cccc(C(=O)O)c1 + O ⇌ CC(=O)O + O=C(CO)Nc1cccc(C(=O)O)c1: hydrolysis of the C(=O)-O bond; 10; 3; -0.5
- CC(=O)OCC(=O)Nc1cccc(C(C)(C)C)c1 + O ⇌ CC(=O)O + CC(C)(C)c1cccc(NC(=O)CO)c1: hydrolysis of the C(=O)-O bond; 8; -2; 0.3
- CC(=O)OCC(=O)Nc1cccc(C)c1 + C ⇌ CCOC(C)=O + Cc1cccc(NC=O)c1: exchange of groups with methane; 28; 14; -2.5
- CC(=O)OCC(=O)Nc1cccc(C2CC2)c1 + C ⇌ CC + O=COCC(=O)Nc1cccc(C2CC2)c1: exchange of groups with methane; 43; 39; -6.8